Computed bond lengths and angles (gas phase, atoms numbered as in the SMILES, hydrogens last):

**O=C(NC1CCCC1)N[C@H]1CC[C@H]2OCC[C@@H]21**

bond: length (Å)
- O1=C2: 1.218
- C2-N3: 1.376
- N3-C4: 1.448
- C4-C5: 1.530
- C5-C6: 1.539
- C6-C7: 1.552
- C7-C8: 1.530
- C2-N9: 1.379
- N9-C10: 1.449
- C10-C11: 1.561
- C11-C12: 1.560
- C12-C13: 1.513
- C13-O14: 1.408
- O14-C15: 1.447
- C15-C16: 1.556
- C16-C17: 1.515
- C8-C4: 1.522
- C17-C10: 1.518
- C17-C13: 1.507

angle: value (degrees)
- O1-C2-N3: 123.2
- O1-C2-N9: 122.9
- N3-C2-N9: 114.0
- C2-N3-C4: 119.1
- N3-C4-C5: 115.7
- N3-C4-C8: 112.6
- C5-C4-C8: 102.8
- C4-C5-C6: 104.3
- C5-C6-C7: 105.8
- C6-C7-C8: 105.4
- C7-C8-C4: 103.0
- C2-N9-C10: 118.4
- N9-C10-C11: 111.1
- N9-C10-C17: 117.4

**O=C(NC1CCCC1)N[C@H]1CC[C@@H]2OCC[C@H]12**

bond: length (Å)
- O1=C2: 1.219
- C2-N3: 1.377
- N3-C4: 1.461
- C4-C5: 1.525
- C5-C6: 1.542
- C6-C7: 1.547
- C7-C8: 1.533
- C2-N9: 1.379
- N9-C10: 1.460
- C10-C11: 1.528
- C11-C12: 1.529
- C12-C13: 1.521
- C13-O14: 1.427
- O14-C15: 1.419
- C15-C16: 1.520
- C16-C17: 1.535
- C8-C4: 1.526
- C17-C10: 1.538
- C17-C13: 1.553

angle: value (degrees)
- O1-C2-N3: 123.1
- O1-C2-N9: 122.6
- N3-C2-N9: 114.2
- C2-N3-C4: 118.9
- N3-C4-C5: 108.8
- N3-C4-C8: 110.5
- C5-C4-C8: 102.2
- C4-C5-C6: 105.1
- C5-C6-C7: 105.6
- C6-C7-C8: 105.4
- C7-C8-C4: 104.0
- C2-N9-C10: 117.8
- N9-C10-C11: 109.1
- N9-C10-C17: 110.8